Calculated bond dissociation enthalpies of N=C(C[SiH3])OCO (gas phase, 298.15 K, ±0.4 kcal/mol):

{"bond": "O-H", "radicals_formed": "N=C(C[SiH3])OC[O] + [H]", "bond_dissociation_enthalpy_kcal_per_mol": 108.4}
{"bond": "C-O", "radicals_formed": "[CH2]OC(=N)C[SiH3] + [OH]", "bond_dissociation_enthalpy_kcal_per_mol": 102.0}
{"bond": "N-H", "radicals_formed": "[N]=C(C[SiH3])OCO + [H]", "bond_dissociation_enthalpy_kcal_per_mol": 100.0}
{"bond": "C-O", "radicals_formed": "N=[C]C[SiH3] + [O]CO", "bond_dissociation_enthalpy_kcal_per_mol": 98.0}
{"bond": "C-H", "radicals_formed": "N=C(C[SiH3])O[CH]O + [H]", "bond_dissociation_enthalpy_kcal_per_mol": 97.5}
{"bond": "C-C", "radicals_formed": "N=[C]OCO + [CH2][SiH3]", "bond_dissociation_enthalpy_kcal_per_mol": 93.9}
{"bond": "C-H", "radicals_formed": "N=C([CH][SiH3])OCO + [H]", "bond_dissociation_enthalpy_kcal_per_mol": 93.7}
{"bond": "Si-H", "radicals_formed": "N=C(C[SiH2])OCO + [H]", "bond_dissociation_enthalpy_kcal_per_mol": 93.0}
{"bond": "C-O", "radicals_formed": "N=C([O])C[SiH3] + [CH2]O", "bond_dissociation_enthalpy_kcal_per_mol": 84.5}
{"bond": "C-Si", "radicals_formed": "[CH2]C(=N)OCO + [SiH3]", "bond_dissociation_enthalpy_kcal_per_mol": 81.3}